**Enthalpies of homolysis, computed (gas phase, 298.15 K, ±2 kJ/mol)**

**Nc1ccc(C2COCO2)cc1**

| bond | radicals formed | enthalpy of homolysis (kJ/mol) |
| --- | --- | --- |
| C-H | Nc1[c]cc(C2COCO2)cc1 + [H] | 473 |
| C-H | Nc1c[c]c(C2COCO2)cc1 + [H] | 471 |
| C-N | [NH2] + [c]1ccc(C2COCO2)cc1 | 437 |
| C-C | Nc1cc[c]cc1 + [CH]1COCO1 | 421 |
| C-H | Nc1ccc(C2[CH]OCO2)cc1 + [H] | 397 |
| C-H | Nc1ccc(C2CO[CH]O2)cc1 + [H] | 390 |
| N-H | [NH]c1ccc(C2COCO2)cc1 + [H] | 380 |
| C-H | Nc1ccc([C]2COCO2)cc1 + [H] | 348 |

**O=C(O)CC1COCO1**

| bond | radicals formed | enthalpy of homolysis (kJ/mol) |
| --- | --- | --- |
| O-H | [O]C(=O)CC1COCO1 + [H] | 464 |
| C-O | O=[C]CC1COCO1 + [OH] | 460 |
| C-H | O=C(O)[CH]C1COCO1 + [H] | 402 |
| C-H | O=C(O)CC1[CH]OCO1 + [H] | 401 |
| C-H | O=C(O)C[C]1COCO1 + [H] | 398 |
| C-C | O=[C]O + [CH2]C1COCO1 | 394 |
| C-H | O=C(O)CC1CO[CH]O1 + [H] | 394 |
| C-C | [CH2]C(=O)O + [CH]1COCO1 | 351 |

**O=[N+]([O-])c1ccc(C2COCO2)cc1**

| bond | radicals formed | enthalpy of homolysis (kJ/mol) |
| --- | --- | --- |
| C-H | O=[N+]([O-])c1[c]cc(C2COCO2)cc1 + [H] | 483 |
| C-H | O=[N+]([O-])c1c[c]c(C2COCO2)cc1 + [H] | 474 |
| C-C | O=[N+]([O-])c1cc[c]cc1 + [CH]1COCO1 | 419 |
| C-H | O=[N+]([O-])c1ccc(C2[CH]OCO2)cc1 + [H] | 399 |
| C-H | O=[N+]([O-])c1ccc(C2CO[CH]O2)cc1 + [H] | 393 |
| C-H | O=[N+]([O-])c1ccc([C]2COCO2)cc1 + [H] | 337 |
| C-N | O=[N+][O-] + [c]1ccc(C2COCO2)cc1 | 309 |

**OB(O)C1COCO1**

| bond | radicals formed | enthalpy of homolysis (kJ/mol) |
| --- | --- | --- |
| B-O | [OH] + O[B]C1COCO1 | 632 |
| O-H | [O]B(O)C1COCO1 + [H] | 482 |
| C-B | O[B]O + [CH]1COCO1 | 415 |
| C-H | OB(O)C1[CH]OCO1 + [H] | 395 |
| C-H | OB(O)C1CO[CH]O1 + [H] | 390 |
| C-H | OB(O)[C]1COCO1 + [H] | 353 |

**OC1COCO1**

| bond | radicals formed | enthalpy of homolysis (kJ/mol) |
| --- | --- | --- |
| O-H | [O]C1COCO1 + [H] | 446 |
| C-O | [OH] + [CH]1COCO1 | 416 |
| C-H | O[C]1COCO1 + [H] | 408 |
| C-H | OC1[CH]OCO1 + [H] | 402 |
| C-H | OC1CO[CH]O1 + [H] | 398 |

**OCC1COCO1**

| bond | radicals formed | enthalpy of homolysis (kJ/mol) |
| --- | --- | --- |
| O-H | [O]CC1COCO1 + [H] | 445 |
| C-O | [OH] + [CH2]C1COCO1 | 403 |
| C-H | OCC1[CH]OCO1 + [H] | 400 |
| C-H | O[CH]C1COCO1 + [H] | 399 |
| C-H | OC[C]1COCO1 + [H] | 399 |
| C-H | OCC1CO[CH]O1 + [H] | 392 |
| C-C | [CH2]O + [CH]1COCO1 | 358 |